Reaction energies, computed (isolated molecules, 298.15 K, ±0.02 eV)

reaction	reaction enthalpy (eV)	Gibbs energy of reaction (eV)
NC1=CC1 + Br (hydrogen bromide) ⇌ NC1CC1Br	-1.484	-1.004
NC1=CC1 + [H][H] (hydrogen) ⇌ NC1CC1 (aminocyclopropane)	-2.093	-1.691
NC1=CC1 + ClCl (chlorine) ⇌ NC1=CC1Cl + Cl (hydrogen chloride)	-1.549	-1.534
NC1=CC1 + BrBr (bromine) ⇌ NC1(Br)CC1Br	-2.026	-1.522
NC1=CC1c1ccco1 + O (water) ⇌ NC1(O)CC1c1ccco1	-1.425	-0.889
NC1=CC1c1ccco1 + O (water) ⇌ NC1C(O)C1c1ccco1	-1.195	-0.671
NC1=CC1c1ccco1 + BrBr (bromine) ⇌ NC1(Br)C(Br)C1c1ccco1	-1.875	-1.355
NC1=CC1c1ccco1 + ClCl (chlorine) ⇌ NC1=CC1(Cl)c1ccco1 + Cl (hydrogen chloride)	-1.399	-1.375
NCC1=CC1 + Br (hydrogen bromide) ⇌ NCC1CC1Br	-1.674	-1.168
NCC1=CC1 + Cl (hydrogen chloride) ⇌ NCC1CC1Cl	-1.595	-1.092
NCC1=CC1 + ClCl (chlorine) ⇌ NCC1=CC1Cl + Cl (hydrogen chloride)	-1.483	-1.470
NCC1=CC1 + O (water) ⇌ NCC1(O)CC1	-1.584	-1.045
NCC1=CC1O + Br (hydrogen bromide) ⇌ NCC1(Br)CC1O	-1.613	-1.074
NCC1=CC1O + Cl (hydrogen chloride) ⇌ NCC1(Cl)CC1O	-1.448	-0.943
NCC1=CC1O + BrBr (bromine) ⇌ NCC1(Br)C(O)C1Br	-1.897	-1.372
NCC1=CC1O + C (methane) ⇌ CC1=CC1O + CN (methylamine)	0.165	0.084
NCC1C=C1 + BrBr (bromine) ⇌ NCC1C(Br)C1Br	-2.172	-1.670
NCC1C=C1 + ClCl (chlorine) ⇌ NCC1(Cl)C=C1 + Cl (hydrogen chloride)	-1.541	-1.509
NCC1C=C1 + C (methane) ⇌ CC1C=C1 + CN (methylamine)	0.205	0.126
NCC1C=C1 + O (water) ⇌ NCC1CC1O	-1.541	-1.002
NCC1C=C1B(O)O + O (water) ⇌ NCC1C(O)C1B(O)O	-1.200	-0.716
NCC1C=C1B(O)O + Br (hydrogen bromide) ⇌ NCC1CC1(Br)B(O)O	-1.497	-1.031
NCC1C=C1B(O)O + Cl (hydrogen chloride) ⇌ NCC1C(Cl)C1B(O)O	-1.305	-0.860
NCC1C=C1B(O)O + ClCl (chlorine) ⇌ NC(Cl)C1C=C1B(O)O + Cl (hydrogen chloride)	-1.480	-1.486